Vibrations (computed, isolated molecules, harmonic)

Cc1ccccc1[C@@](O)(Cl)[C@@H]1C[C@@H]2[C@H](CO[C@@H]3CCCCO3)[C@@H]2C1, C20H27ClO3:

Frequencies (harmonic, cm-1): 33, 40, 50, 60, 80, 90, 92, 121, 140, 161, 177, 192, 210, 214, 235, 255, 281, 282, 296, 316, 325, 329, 376, 384, 409, 456, 457, 487, 494, 523, 528, 547, 566, 596, 622, 633, 647, 702, 709, 718, 746, 765, 779, 784, 800, 812, 830, 838, 874, 886, 888, 897, 910, 919, 965, 972, 975, 991, 997, 1004, 1012, 1023, 1040, 1045, 1053, 1060, 1061, 1062, 1077, 1082, 1103, 1119, 1125, 1133, 1141, 1147, 1175, 1181, 1196, 1203, 1214, 1218, 1226, 1239, 1241, 1250, 1294, 1300, 1302, 1305, 1312, 1315, 1322, 1333, 1342, 1353, 1357, 1361, 1371, 1374, 1393, 1405, 1413, 1416, 1424, 1434, 1476, 1480, 1492, 1497, 1501, 1507, 1510, 1513, 1516, 1528, 1529, 1532, 1624, 1650, 3018, 3031, 3035, 3036, 3048, 3052, 3057, 3059, 3084, 3094, 3098, 3103, 3107, 3112, 3115, 3122, 3124, 3140, 3156, 3158, 3170, 3180, 3186, 3192, 3202, 3237, 3596
Zero-point energy: 1159.7 kJ/mol
Entropy at 298.15 K (vibrations below 60 cm^-1 counted as 60): 637.9 J/(mol K)
Rotational constants (GHz): 0.389, 0.143, 0.129

C=C(CO/C=C/Cl)Oc1ccccc1, C11H11ClO2:

Frequencies (harmonic, cm-1): 26, 27, 34, 77, 101, 126, 159, 199, 278, 298, 319, 376, 411, 419, 463, 516, 556, 608, 624, 680, 706, 735, 758, 771, 830, 846, 860, 901, 926, 946, 951, 984, 990, 1004, 1007, 1021, 1042, 1046, 1090, 1172, 1180, 1219, 1249, 1266, 1282, 1316, 1329, 1344, 1345, 1412, 1451, 1488, 1506, 1529, 1642, 1645, 1673, 1708, 3022, 3082, 3178, 3186, 3194, 3203, 3209, 3214, 3218, 3248, 3274
Zero-point energy: 511.4 kJ/mol
Entropy at 298.15 K (vibrations below 60 cm^-1 counted as 60): 487.5 J/(mol K)
Rotational constants (GHz): 2.246, 0.189, 0.187